Computed reaction enthalpies from bond strengths (isolated molecules, 298.15 K, bond dissociation enthalpies in kJ/mol, ±2 kJ/mol)

O=S(=O)(CS)NCc1ccccc1 + N → NS + CS(=O)(=O)NCc1ccccc1; broken S-C in O=S(=O)(CS)NCc1ccccc1 325.3, N-H in N 448.6; formed S-N in NS 278.6, C-H in CS(=O)(=O)NCc1ccccc1 436.1; ΔH 773.9 - 714.7 = 59.2 kJ/mol

O=[N+]([O-])CNS(=O)(=O)CCO + S → O=S(=O)(CCO)NCS + O=[NH+][O-]; broken C-N in O=[N+]([O-])CNS(=O)(=O)CCO 236.8, S-H in S 380.5; formed C-S in O=S(=O)(CCO)NCS 295.1, N-H in O=[NH+][O-] 294.5; ΔH 617.3 - 589.6 = 27.7 kJ/mol